Computed reaction enthalpies from bond strengths (gas phase, 298.15 K, bond dissociation enthalpies in kJ/mol, from a machine-learned potential, ±2 kJ/mol):

CNC1CCCS1 + hydrogen fluoride, F → fluoromethane, CF + NC1CCCS1: ΔH 33.7 kJ/mol
  broken: C-N in CNC1CCCS1 338.7, F-H in hydrogen fluoride, F 570.3
  formed: C-F in fluoromethane, CF 461.5, N-H in NC1CCCS1 413.8

CNC1CCSC(F)C1 + hydrogen chloride, Cl → CNC1(Cl)CCSC(F)C1 + hydrogen, [H][H]: ΔH 40.0 kJ/mol
  broken: C-H in CNC1CCSC(F)C1 383.4, Cl-H in hydrogen chloride, Cl 431.1
  formed: C-Cl in CNC1(Cl)CCSC(F)C1 339.1, H-H in hydrogen, [H][H] 435.4